Reaction enthalpies from bond strengths, computed (isolated molecules, 298.15 K, bond dissociation enthalpies in kJ/mol, ±2 kJ/mol)

CC#CCC(F)C(C)(C)C + Br → CC#CBr + CC(F)C(C)(C)C: ΔH 54.0 kJ/mol
  broken: C-C in CC#CCC(F)C(C)(C)C 517.4, Br-H in Br 364.7
  formed: C-Br in CC#CBr 399.8, C-H in CC(F)C(C)(C)C 428.3

CC(=O)C(C)F + CCl → CC + CC(=O)C(F)Cl: ΔH 13.6 kJ/mol
  broken: C-C in CC(=O)C(C)F 350.6, C-Cl in CCl 349.7
  formed: C-C in CC 376.5, C-Cl in CC(=O)C(F)Cl 310.2